Computed enthalpies of isomers (gas phase, 298.15 K):

**C8H7N3O (±0.9 kJ/mol)**

{"isomer": "C(=C\\c1cocn1)/c1c[nH]cn1", "enthalpy_above_the_lowest_of_these_kj_per_mol": 0.0}
{"isomer": "C(=C/c1cocn1)/c1c[nH]cn1", "enthalpy_above_the_lowest_of_these_kj_per_mol": 11.4}

**C10H20FN3S (±3 kJ/mol)**

{"isomer": "CN(C)[C@H]1CCS[C@@]2(N)[C@H](F)NCC[C@H]12", "enthalpy_above_the_lowest_of_these_kj_per_mol": 0.0}
{"isomer": "C[C@]12CC[C@H](CN)S[C@H]1[C@@H](F)C[C@@H]2NN", "enthalpy_above_the_lowest_of_these_kj_per_mol": 52.9}

**C5H9FOSi (±1.5 kJ/mol)**

{"isomer": "C=CO[C@H](F)/C=C/[SiH3]", "enthalpy_above_the_lowest_of_these_kj_per_mol": 75.7}
{"isomer": "O=C[C@H]([SiH3])/C=C/CF", "enthalpy_above_the_lowest_of_these_kj_per_mol": 30.6}
{"isomer": "O=C(/C=C\\[SiH3])CCF", "enthalpy_above_the_lowest_of_these_kj_per_mol": 3.3}
{"isomer": "O=C(/C=C\\CF)C[SiH3]", "enthalpy_above_the_lowest_of_these_kj_per_mol": 0.0}
{"isomer": "O=C[C@H](/C=C/[SiH3])CF", "enthalpy_above_the_lowest_of_these_kj_per_mol": 36.4}

**C9H14N2OS (±1 kJ/mol)**

{"isomer": "N#CCS[C@H]1C[C@H]2CCCN[C@@H]2O1", "enthalpy_above_the_lowest_of_these_kj_per_mol": 24.3}
{"isomer": "N#CCS[C@H]1C[C@H]2CCCN[C@H]2O1", "enthalpy_above_the_lowest_of_these_kj_per_mol": 8.9}
{"isomer": "N#CCS[C@H]1C[C@@H]2CCCN[C@@H]2O1", "enthalpy_above_the_lowest_of_these_kj_per_mol": 0.0}
{"isomer": "N#CCS[C@H]1C[C@@H]2CCCN[C@H]2O1", "enthalpy_above_the_lowest_of_these_kj_per_mol": 27.0}

**C10H13NS (±0.9 kJ/mol)**

{"isomer": "CN(/C=C\\c1ccccc1)CS", "enthalpy_above_the_lowest_of_these_kj_per_mol": 16.2}
{"isomer": "CN(/C=C/c1ccccc1)CS", "enthalpy_above_the_lowest_of_these_kj_per_mol": 0.0}

**C9H8O3 (±2 kJ/mol)**

{"isomer": "C=Cc1oc(C=O)cc1C(C)=O", "enthalpy_above_the_lowest_of_these_kj_per_mol": 0.0}
{"isomer": "O=C(O)CC#CCc1ccco1", "enthalpy_above_the_lowest_of_these_kj_per_mol": 57.1}

**C9H17NO (±0.9 kJ/mol)**

{"isomer": "ON[C@H]1CC[C@@H]2CCC[C@@H]2C1", "enthalpy_above_the_lowest_of_these_kj_per_mol": 2.8}
{"isomer": "ON[C@H]1CC[C@H]2CCC[C@@H]2C1", "enthalpy_above_the_lowest_of_these_kj_per_mol": 3.2}
{"isomer": "ON[C@H]1CC[C@H]2CCC[C@H]2C1", "enthalpy_above_the_lowest_of_these_kj_per_mol": 2.3}
{"isomer": "ON[C@H]1CC[C@@H]2CCC[C@H]2C1", "enthalpy_above_the_lowest_of_these_kj_per_mol": 0.0}

**C12H12NP (±3 kJ/mol)**

{"isomer": "CP(C)C1=C[C@H]1c1ccc(C#N)cc1", "enthalpy_above_the_lowest_of_these_kj_per_mol": 61.9}
{"isomer": "CP(C)[C@H]1C=C1c1ccc(C#N)cc1", "enthalpy_above_the_lowest_of_these_kj_per_mol": 75.4}
{"isomer": "CP(C)C#CCc1ccc(C#N)cc1", "enthalpy_above_the_lowest_of_these_kj_per_mol": 0.0}